Electron affinities of radicals, calculated (gas phase, 298.15 K, machine-learned potential, ±0.7 kcal/mol)

| radical | anion | electron affinity (kcal/mol) |
| --- | --- | --- |
| CS(=O)(=O)C1(NC(=O)c2ccc([N]N)cn2)CCCSC1 | CS(=O)(=O)C1(NC(=O)c2ccc([N-]N)cn2)CCCSC1 | 47.6 |
| [CH2]S(=O)(=O)C1(NC(=O)c2ccc(NN)cn2)CCCSC1 | [CH2-]S(=O)(=O)C1(NC(=O)c2ccc(NN)cn2)CCCSC1 | 61.0 |
| [CH2]S(=O)(=O)C1(F)CNC(Cl)(OC(=O)c2noc(C(F)F)n2)C1C#N | [CH2-]S(=O)(=O)C1(F)CNC(Cl)(OC(=O)c2noc(C(F)F)n2)C1C#N | 70.3 |
| CS(=O)(=O)C1([N]C(=O)c2ccc(NN)cn2)CCCSC1 | CS(=O)(=O)C1([N-]C(=O)c2ccc(NN)cn2)CCCSC1 | 80.5 |